Conformers, computed (gas phase, atoms numbered as in the SMILES, hydrogens last, from a machine-learned potential, ±0.1 kcal/mol)

Oc1cccc2ncccc12

| conformer | shape | ΔE (kcal/mol) |
| --- | --- | --- |
| 1 | H12-O1-C2-C3 0° | 0.00 |
| 2 | H12-O1-C2-C3 180° | 1.91 |

CC(C)(C)c1nc(S(N)(=O)=O)nc2ncccc12

| conformer | shape | ΔE (kcal/mol) |
| --- | --- | --- |
| 1 | C1-C2-C5-N6 119°; N6-C7-S8-N9 179°; C7-S8-N9-H28 63° | 0.00 |
| 2 | C1-C2-C5-N6 1°; N6-C7-S8-N9 -42°; C7-S8-N9-H28 56° | 2.35 |
| 3 | C1-C2-C5-N6 119°; N6-C7-S8-N9 -55°; C7-S8-N9-H28 -127° | 3.02 |

CCNC(=O)OCF

| conformer | shape | ΔE (kcal/mol) |
| --- | --- | --- |
| 1 | C1-C2-N3-C4 79°; C2-N3-C4-O5 8°; N3-C4-O6-C7 173°; C4-O6-C7-F8 -87° | 0.00 |
| 2 | C1-C2-N3-C4 82°; C2-N3-C4-O5 5°; N3-C4-O6-C7 -172°; C4-O6-C7-F8 86° | 0.11 |
| 3 | C1-C2-N3-C4 -163°; C2-N3-C4-O5 6°; N3-C4-O6-C7 174°; C4-O6-C7-F8 -87° | 0.56 |
| 4 | C1-C2-N3-C4 -78°; C2-N3-C4-O5 170°; N3-C4-O6-C7 174°; C4-O6-C7-F8 -87° | 1.62 |
| 5 | C1-C2-N3-C4 171°; C2-N3-C4-O5 176°; N3-C4-O6-C7 -173°; C4-O6-C7-F8 86° | 2.07 |

CC[C@@](C)(CC(=O)P(C)C)c1ccc(C(=O)O)c(F)c1

| conformer | shape | ΔE (kcal/mol) |
| --- | --- | --- |
| 1 | C1-C2-C3-C4 63°; C2-C3-C5-C6 172°; C3-C5-C6-O7 39°; C5-C6-P8-C9 70°; C2-C3-C11-C12 134° | 0.00 |
| 2 | C1-C2-C3-C4 62°; C2-C3-C5-C6 169°; C3-C5-C6-O7 21°; C5-C6-P8-C9 -157°; C2-C3-C11-C12 -62° | 0.07 |
| 3 | C1-C2-C3-C4 68°; C2-C3-C5-C6 -166°; C3-C5-C6-O7 101°; C5-C6-P8-C9 -159°; C2-C3-C11-C12 -57° | 0.70 |
| 4 | C1-C2-C3-C4 65°; C2-C3-C5-C6 -57°; C3-C5-C6-O7 -14°; C5-C6-P8-C9 49°; C2-C3-C11-C12 -52° | 0.79 |
| 5 | C1-C2-C3-C4 -59°; C2-C3-C5-C6 167°; C3-C5-C6-O7 22°; C5-C6-P8-C9 -56°; C2-C3-C11-C12 106° | 1.05 |